One bond to hydrogen stretched or pressed: calculated positions (Å) and forces (meV/Å, ±9); atoms in the order of the SMILES, hydrogens last

molecule	bond	relaxed length (Å)	length (Å)	force on H, away from its neighbour (meV/Å)	energy above the relaxed shape (meV)
CC(C)(C)COCc1ccc(N)cc1	C7–H27	1.097	1.010	3500	139
CC(=O)O[C@H](CN)CCF	C9–H21	1.088	1.306	-3918	524

# CC(C)(C)COCc1ccc(N)cc1

33
positions, forces
C -0.341 -3.060 -1.420 -13 23 -7
C -1.175 -1.782 -1.370 16 -32 22
C -0.767 -0.855 -2.510 -6 -2 -37
C -2.657 -2.129 -1.482 9 -2 11
C -0.899 -1.103 -0.036 -13 -13 20
O -1.665 0.079 0.066 -16 -12 -133
C -1.425 0.777 1.275 517 2056 -2492
C -0.039 1.355 1.359 29 49 -43
C 0.824 1.036 2.402 -37 -21 -4
C 2.107 1.568 2.467 -3 -13 12
C 2.561 2.431 1.471 -14 13 -15
N 3.825 3.018 1.555 24 0 12
C 1.701 2.751 0.416 -9 -2 -5
C 0.422 2.219 0.366 21 28 -11
H 0.723 -2.838 -1.332 3 -1 -1
H -0.617 -3.740 -0.612 1 -7 7
H -0.501 -3.579 -2.365 2 -2 0
H 0.294 -0.607 -2.447 5 3 7
H -0.946 -1.335 -3.474 3 3 20
H -1.335 0.072 -2.474 -4 7 -2
H -2.854 -2.645 -2.423 -5 0 -2
H -2.963 -2.785 -0.665 0 1 -11
H -3.268 -1.230 -1.444 -7 6 0
H -1.159 -1.781 0.790 3 -7 -13
H 0.170 -0.871 0.045 9 2 -2
H -2.173 1.570 1.298 22 45 -47
H -1.588 0.170 2.066 -557 -2129 2722
H 0.492 0.356 3.178 9 14 -2
H 2.759 1.311 3.291 7 0 3
H 4.213 3.293 0.668 -3 -3 -1
H 4.490 2.489 2.095 -1 4 -4
H 2.039 3.425 -0.360 4 1 -3
H -0.230 2.470 -0.461 4 -7 1

# CC(=O)O[C@H](CN)CCF

22
positions, forces
C 2.781 -1.443 -0.917 23 -22 33
C 1.884 -0.455 -0.233 10 -25 -22
O 2.251 0.522 0.368 7 32 14
O 0.591 -0.799 -0.381 -26 17 -2
C -0.377 0.082 0.233 -27 -23 35
C -1.625 -0.765 0.421 26 -22 -28
N -1.470 -1.917 1.292 -2 11 33
C -0.595 1.298 -0.657 -37 173 -149
C -1.126 2.499 0.085 -446 2635 -2043
F -2.397 2.246 0.594 226 113 -141
H 2.547 -1.474 -1.978 -9 -1 -16
H 2.610 -2.439 -0.512 4 27 -12
H 3.816 -1.153 -0.772 -14 -3 4
H 0.025 0.394 1.199 2 0 11
H -2.416 -0.127 0.808 -18 6 8
H -1.944 -1.116 -0.562 -2 12 17
H -0.688 -2.480 0.987 3 -7 -10
H -1.273 -1.623 2.240 -4 -3 -14
H 0.363 1.596 -1.085 -12 0 14
H -1.264 1.043 -1.480 4 -10 -9
H -1.226 3.531 -0.709 341 -3084 2393
H -0.484 2.754 0.929 -48 170 -115